**Bonds broken and formed (calculated, isolated molecules, 298.15 K, bond dissociation enthalpies in kJ/mol, machine-learned potential, ±2 kJ/mol)**

CCc1ncccc1C(C)(C)C + methane (C) → CCc1ncccc1C + isobutane (CC(C)C): ΔH -7.2 kJ/mol
  broken: C-C in CCc1ncccc1C(C)(C)C 390.1, C-H in methane (C) 438.0
  formed: C-C in CCc1ncccc1C 430.4, C-H in isobutane (CC(C)C) 404.9

OCCC1C=CCCC1c1ccco1 + ammonia (N) → NCO + CC1C=CCCC1c1ccco1: ΔH 14.9 kJ/mol
  broken: C-C in OCCC1C=CCCC1c1ccco1 362.0, N-H in ammonia (N) 448.6
  formed: C-N in NCO 368.7, C-H in CC1C=CCCC1c1ccco1 427.0

COCN=CCF + chloromethane (CCl) → CN=CCF + COCCl: ΔH 0.2 kJ/mol
  broken: N-C in COCN=CCF 316.2, C-Cl in chloromethane (CCl) 349.7
  formed: N-C in CN=CCF 316.7, C-Cl in COCCl 349.0